## Calculated heats of reaction (isolated molecules, 298.15 K, machine-learned potential, ±0.7 kcal/mol)

reaction                                                                     heat of reaction (kcal/mol)  ΔG (kcal/mol)
COc1ccc(C(=O)O)o1 + C → COc1ccc(C)o1 + O=CO                                  7.7                          5.5
COc1ccc(C(=O)O)o1 + O[N+](=O)[O-] → COc1oc(C(=O)O)cc1[N+](=O)[O-] + O        -25.5                        -24.5
COc1ccc(C(C)(C)C)o1 + O[N+](=O)[O-] → COc1cc([N+](=O)[O-])c(C(C)(C)C)o1 + O  -26.2                        -24.2
COc1ccc(C(C)(C)C)o1 + ClCl → CC(C)(C)c1ccc(OCCl)o1 + Cl                      -29.2                        -28.3
COc1ccc(C(C)=O)o1 + ClCl → CC(=O)c1ccc(OCCl)o1 + Cl                          -28.4                        -27.6
COc1ccc(C(C)=O)o1 + O[N+](=O)[O-] → COc1cc([N+](=O)[O-])c(C(C)=O)o1 + O      -20.7                        -18.9
COc1ccc(C(C)C)o1 + C → CCC + COc1ccc(C)o1                                    3.8                          2.0
COc1ccc(C(C)C)o1 + O[N+](=O)[O-] → COc1cc([N+](=O)[O-])c(C(C)C)o1 + O        -29.3                        -27.8
COc1ccc(C=[N+]=[N-])o1 + ClCl → COc1oc(C=[N+]=[N-])cc1Cl + Cl                -23.8                        -23.7
COc1ccc(C=[N+]=[N-])o1 + ClCl → COc1cc(Cl)c(C=[N+]=[N-])o1 + Cl              -27.1                        -26.7
COc1ccc(CN)o1 + ClCl → NCc1ccc(OCCl)o1 + Cl                                  -29.0                        -28.3
COc1ccc(CN)o1 + ClCl → COc1ccc(C(N)Cl)o1 + Cl                                -32.6                        -31.8
COc1ccc(Cc2ccccc2)o1 + ClCl → COc1cc(Cl)c(Cc2ccccc2)o1 + Cl                  -27.2                        -26.4
COc1ccc(Cc2ccccc2)o1 + ClCl → ClCOc1ccc(Cc2ccccc2)o1 + Cl                    -29.1                        -28.2
COc1ccc(Cl)o1 + ClCl → COc1oc(Cl)cc1Cl + Cl                                  -23.5                        -23.5
COc1ccc(Cl)o1 + O[N+](=O)[O-] → COc1oc(Cl)cc1[N+](=O)[O-] + O                -25.4                        -24.4
COc1ccc(OC(C)=O)o1 + ClCl → CC(=O)Oc1ccc(OCCl)o1 + Cl                        -28.9                        -28.1
COc1ccc(OC(C)=O)o1 + ClCl → COc1cc(Cl)c(OC(C)=O)o1 + Cl                      -25.9                        -25.6
COc1ccc(S(C)(=O)=O)o1 + ClCl → COc1ccc(S(=O)(=O)CCl)o1 + Cl                  -23.1                        -22.4
COc1ccc(S(C)(=O)=O)o1 + ClCl → CS(=O)(=O)c1ccc(OCCl)o1 + Cl                  -28.3                        -27.4
COc1ccc(S)o1 + O[N+](=O)[O-] → COc1cc([N+](=O)[O-])c(S)o1 + O                -28.4                        -26.7
COc1ccc(S)o1 + ClCl → COc1oc(S)cc1Cl + Cl                                    -24.0                        -24.0
COc1ccc(SC)o1 + ClCl → CSc1ccc(OCCl)o1 + Cl                                  -28.9                        -28.0
COc1ccc(SC)o1 + ClCl → COc1oc(SC)cc1Cl + Cl                                  -23.3                        -22.9